Bonds broken and formed (computed, gas phase, 298.15 K, bond dissociation enthalpies in kcal/mol, ±0.5 kcal/mol)

C=CC(N)C(=O)NCO + chloromethane (CCl) -> C=CC(N)C(=O)NC + OCCl; broken N-C in C=CC(N)C(=O)NCO 100.9, C-Cl in chloromethane (CCl) 83.6; formed N-C in C=CC(N)C(=O)NC 97.7, C-Cl in OCCl 83.2; ΔH 184.5 - 180.9 = 3.6 kcal/mol

CBC(F)F + chloromethane (CCl) -> CCBC(F)F + hydrogen chloride (Cl); broken C-H in CBC(F)F 94.6, C-Cl in chloromethane (CCl) 83.6; formed C-C in CCBC(F)F 80.2, H-Cl in hydrogen chloride (Cl) 103.0; ΔH 178.2 - 183.2 = -5.0 kcal/mol